# Geometry, calculated (gas phase, Å, at the energy minimum)

20
C8H11F
C -0.8344 -0.9935 0.5586
H 0.7107 -2.7507 1.8361
C 1.2823 -1.9363 1.3904
H -2.3413 2.2568 -1.1087
H -1.4557 -1.7774 0.9770
C -1.3320 1.9510 -1.3838
H -1.4026 1.1939 -2.1641
H -0.8123 2.8175 -1.7920
C 0.8187 1.0069 -0.5436
H 1.4358 1.7914 -0.9670
C -1.3331 0.2349 0.4225
H 1.4548 -1.1587 2.1343
C 1.3255 -0.2187 -0.4101
H -0.5343 2.1877 0.5778
H 2.3452 -0.4170 -0.7145
F 2.5181 -2.4479 1.0165
H -2.3557 0.4278 0.7272
H 0.5277 -2.1851 -0.5593
C -0.5824 1.3882 -0.1710
C 0.5650 -1.3709 0.1739
SMILES: C[C@@H]1C=C[C@@H](CF)C=C1

31
C15H15F
C 2.5043 -0.4575 -0.3891
C -2.9571 0.2478 -2.4159
H 1.2287 1.3814 3.8638
C 3.0071 -0.6938 0.8874
C -0.5680 -0.0032 -2.1120
C -1.6883 0.8061 -2.2789
H 0.7521 1.6699 -2.1198
H 2.9923 -0.8920 -1.2520
C -3.1164 -1.1314 -2.3896
H 0.1230 -2.0280 -1.9428
H 2.7806 -0.3150 2.9875
C 2.3856 -0.1350 1.9958
H 3.8849 -1.3117 1.0150
C 0.5346 1.2232 3.0385
C 0.8074 0.5949 -1.9408
H -1.2840 0.1074 2.6972
C -0.5461 0.2599 3.4845
H -0.1222 1.5062 0.4277
H -1.5679 1.8818 -2.3047
C 0.7621 0.8914 0.5575
F -1.2067 0.7718 4.5931
H -4.0987 -1.5684 -2.4974
C -0.7397 -1.3887 -2.0828
H 1.4847 0.1807 -2.6894
C 1.2539 0.6675 1.8398
H -3.8166 0.8908 -2.5445
H 0.0737 2.1817 2.7994
C -2.0016 -1.9496 -2.2234
H -2.1184 -3.0240 -2.2028
H -0.1208 -0.7032 3.7657
C 1.3774 0.3395 -0.5666
SMILES: FCCc1cccc(Cc2ccccc2)c1

24
C8H11N3O2
N -0.0909 -0.9289 -1.9846
H 0.9441 -0.8661 4.4200
C 0.6413 0.8664 0.9153
H -1.6417 -0.2880 -3.2784
H -0.6376 -1.6280 -3.8506
N 0.6379 2.1531 0.6420
H -0.4505 -0.0004 5.1131
C 0.3982 0.0747 4.4436
H -0.1748 1.7374 -2.5927
C -0.0832 0.4046 3.0657
H 1.0834 0.8476 4.7836
H 0.3189 3.4730 -0.9094
C 0.3414 2.4253 -0.6403
C 0.0697 1.4606 -1.5812
C -0.6239 -0.6876 -3.3082
H 0.5158 -2.4206 -0.6612
H 0.0078 0.0068 -3.8589
C 0.1259 0.1174 -1.1505
H -1.2191 -2.4111 -0.9783
C -0.2340 -2.2629 -1.4279
H -0.0942 -2.9849 -2.2281
O -1.2224 0.5371 2.7198
N 0.4133 -0.1663 0.1300
O 0.9747 0.5407 2.2173
SMILES: CC(=O)Oc1nccc(N(C)C)n1

26
C9H14O2S
H 2.2374 -3.1533 0.3016
H 1.5283 1.6340 0.2640
O -0.7197 -1.2099 -1.4087
O -1.6310 3.3249 -1.2195
C 1.4873 -2.2030 2.1701
H -0.8535 -1.2552 1.2745
C -0.3723 -0.3683 -0.6144
C -0.0875 0.8080 1.4618
C 0.4421 1.7035 0.3316
C -0.1733 1.1103 -0.9317
H 0.4369 -3.2820 0.5309
H 2.1098 -0.6982 0.6833
C -2.0224 1.3056 -2.8777
C 1.2582 -1.2871 1.0015
H 0.6630 -2.3485 2.8529
H -1.2577 1.7988 -3.4752
H 2.4642 -2.2095 2.6278
H -1.9154 0.2228 -2.9092
H -1.1057 1.1050 1.7171
H 0.1831 2.7541 0.4499
C 1.3516 -2.7658 0.7801
H 0.3898 1.2730 -1.8493
H -3.0125 1.6115 -3.2047
H 0.5171 0.8726 2.3642
C -0.0831 -0.6016 0.8633
S -1.8346 1.8585 -1.1842
SMILES: C[S@](=O)[C@H]1CC[C@H](C2CC2)C1=O

26
C9H14O2S
H -1.3674 -0.4365 -3.8790
H 0.7901 1.8523 1.0512
H 1.9357 -0.3152 0.1222
C -0.0219 -0.1736 1.0138
H 0.5691 0.2335 3.6751
C -0.8674 0.4408 -3.4723
C -0.8611 -0.0451 -0.2544
C 0.6336 -1.9229 -0.5174
H -0.8749 2.7831 2.6456
C -0.3518 -1.0469 -1.2852
C -0.7302 1.7145 2.6418
C 1.1929 -0.9865 0.5591
S 0.5766 -0.1189 -2.5722
H -1.6217 1.1366 2.8335
O -1.7607 0.7405 -0.4343
H 1.6694 -1.5194 1.3787
H -0.6210 -0.7931 1.6947
C 0.5810 1.1738 3.1431
H 1.3228 1.8784 3.4846
C 0.2605 1.1424 1.6743
O 1.2505 -1.1363 -3.4113
H -1.1546 -1.5765 -1.7960
H 0.0867 -2.7452 -0.0532
H -1.5175 0.9905 -2.7941
H -0.5105 1.0784 -4.2766
H 1.3917 -2.3490 -1.1717
SMILES: C[S@](=O)[C@H]1CC[C@@H](C2CC2)C1=O

26
C9H14O2S
H -1.9548 -3.7440 0.7210
H -0.8932 1.1583 1.3787
C 2.0338 -0.9581 -0.2964
H 2.4791 1.0722 0.4074
H -0.4883 3.6189 1.6002
H 0.7309 1.4656 -1.1996
C -1.4374 -3.1742 -0.0469
C -1.4536 2.6487 -0.1564
H -2.0378 -2.3312 -0.3794
H 0.5483 3.5821 0.1051
C -0.2870 3.1598 0.6449
O -0.3531 -1.6282 1.7924
C -0.5222 1.6813 0.5069
C 0.4258 0.8706 -0.3297
C -0.2273 -0.3804 -0.9068
H 1.3911 0.1444 1.4447
H 2.5952 -0.7552 -1.2099
H -1.1763 -3.8214 -0.8827
H -2.4423 2.7621 0.2595
H 0.7067 -2.2497 -1.5325
H -1.4035 2.7253 -1.2321
C 0.6883 -1.5803 -0.6731
H 2.6395 -1.6164 0.3255
C 1.6625 0.3538 0.4111
O -1.2885 -0.4282 -1.4793
S 0.0641 -2.5756 0.7274
SMILES: C[S@](=O)[C@@H]1CC[C@H](C2CC2)C1=O